Proton affinities (calculated, isolated molecules, 298.15 K, from a machine-learned potential, ±0.02 eV)

**C#CCc1ccnc(O)c1**

| ion formed | atom | proton affinity (eV) |
| --- | --- | --- |
| C#CCc1cc[nH+]c(O)c1 | N | 9.555 |
| C#CCc1ccnc([OH2+])c1 | O | 7.776 |

**C#Cc1ccnc(O)c1**

| ion formed | atom | proton affinity (eV) |
| --- | --- | --- |
| C#Cc1cc[nH+]c(O)c1 | N | 9.459 |
| C#Cc1ccnc([OH2+])c1 | O | 7.589 |

**C=C(C)c1ccnc(O)c1**

| ion formed | atom | proton affinity (eV) |
| --- | --- | --- |
| C=C(C)c1cc[nH+]c(O)c1 | N | 9.662 |
| C=C(C)c1ccnc([OH2+])c1 | O | 7.763 |